# Isomers (calculated, isolated molecules, 298.15 K)

## C11H15N5 (±3 kJ/mol)

{"isomer": "Cc1c(N)nnc2c(C(C)(C)C)ncnc12", "delta_h_relative_to_the_lowest_isomer_listed_kj_per_mol": 0.0}
{"isomer": "CC(C)(C)c1cc(/N=N/c2ncc[nH]2)c[nH]1", "delta_h_relative_to_the_lowest_isomer_listed_kj_per_mol": 80.8}
{"isomer": "CNc1c(C)c(N(C)C)cc2ncnnc12", "delta_h_relative_to_the_lowest_isomer_listed_kj_per_mol": 112.5}
{"isomer": "CN(C)[C@@](C)(c1ccccc1)c1nnn[nH]1", "delta_h_relative_to_the_lowest_isomer_listed_kj_per_mol": 134.0}
{"isomer": "C(#C[C@@H]1C[C@H]2NCN[C@H]2CN1)c1cn[nH]c1", "delta_h_relative_to_the_lowest_isomer_listed_kj_per_mol": 232.6}

## C15H23N3O4 (±1.3 kJ/mol)

{"isomer": "O=Cc1c(O)nnn1CCC[C@@H]1CCC[C@@H](O)CC[C@@H]1C=O", "delta_h_relative_to_the_lowest_isomer_listed_kj_per_mol": 0.0}
{"isomer": "O=Cc1c(O)nnn1CCC[C@@H]1CCC[C@H](O)CC[C@@H]1C=O", "delta_h_relative_to_the_lowest_isomer_listed_kj_per_mol": 4.5}
{"isomer": "O=Cc1c(O)nnn1CCC[C@@H]1CCC[C@@H](O)CC[C@H]1C=O", "delta_h_relative_to_the_lowest_isomer_listed_kj_per_mol": 8.7}
{"isomer": "O=Cc1c(O)nnn1CCC[C@@H]1CCC[C@H](O)CC[C@H]1C=O", "delta_h_relative_to_the_lowest_isomer_listed_kj_per_mol": 12.6}

## C14H24N4O2 (±1.3 kJ/mol)

{"isomer": "O=C(C[C@H]1C[C@@H](/C=N/O)C1)N[C@@H]1NC[C@@H]2CCNC[C@@H]21", "delta_h_relative_to_the_lowest_isomer_listed_kj_per_mol": 0.0}
{"isomer": "O=C(C[C@H]1C[C@@H](/C=N/O)C1)N[C@@H]1NC[C@H]2CCNC[C@@H]21", "delta_h_relative_to_the_lowest_isomer_listed_kj_per_mol": 8.6}
{"isomer": "O=C(C[C@H]1C[C@@H](/C=N/O)C1)N[C@@H]1NC[C@@H]2CCNC[C@H]21", "delta_h_relative_to_the_lowest_isomer_listed_kj_per_mol": 12.9}
{"isomer": "O=C(C[C@H]1C[C@@H](/C=N\\O)C1)N[C@@H]1NC[C@@H]2CCNC[C@@H]21", "delta_h_relative_to_the_lowest_isomer_listed_kj_per_mol": 16.9}

## C6H7F3O3 (±0.9 kJ/mol)

{"isomer": "COCC(=O)/C=C/OC(F)(F)F", "delta_h_relative_to_the_lowest_isomer_listed_kj_per_mol": 0.0}
{"isomer": "COCC(=O)/C=C\\OC(F)(F)F", "delta_h_relative_to_the_lowest_isomer_listed_kj_per_mol": 11.5}

## C5H8F2OS2 (±1.9 kJ/mol)

{"isomer": "CC(=O)CSSCC(F)F", "delta_h_relative_to_the_lowest_isomer_listed_kj_per_mol": 0.0}
{"isomer": "CSCC(=O)SCC(F)F", "delta_h_relative_to_the_lowest_isomer_listed_kj_per_mol": 0.4}
{"isomer": "CSCOC(=S)CC(F)F", "delta_h_relative_to_the_lowest_isomer_listed_kj_per_mol": 56.4}

## C7H10N2O3 (±2 kJ/mol)

{"isomer": "CC[C@@H]1C(=O)NC(=O)[C@H]1C(N)=O", "delta_h_relative_to_the_lowest_isomer_listed_kj_per_mol": 0.0}
{"isomer": "NC(=O)[C@@H]1CCN(C=O)C(=O)C1", "delta_h_relative_to_the_lowest_isomer_listed_kj_per_mol": 61.7}
{"isomer": "CC(=O)OCNC(=O)CCC#N", "delta_h_relative_to_the_lowest_isomer_listed_kj_per_mol": 110.4}
{"isomer": "CC(=O)CCC(=O)/N=C/C(N)=O", "delta_h_relative_to_the_lowest_isomer_listed_kj_per_mol": 151.1}
{"isomer": "COC(=O)c1coc(N(C)C)n1", "delta_h_relative_to_the_lowest_isomer_listed_kj_per_mol": 227.8}
{"isomer": "CC(=O)Oc1cc(N(C)C)on1", "delta_h_relative_to_the_lowest_isomer_listed_kj_per_mol": 332.5}

## C9H7N5 (±3 kJ/mol)

{"isomer": "C(=N/c1cncnc1)/c1ccncn1", "delta_h_relative_to_the_lowest_isomer_listed_kj_per_mol": 0.0}
{"isomer": "C(=C\\c1nccnn1)/c1ccncn1", "delta_h_relative_to_the_lowest_isomer_listed_kj_per_mol": 60.6}
{"isomer": "c1ccc(/N=N/c2cnncn2)cc1", "delta_h_relative_to_the_lowest_isomer_listed_kj_per_mol": 144.0}
{"isomer": "C#Cc1nncc2nc(CN)cnc12", "delta_h_relative_to_the_lowest_isomer_listed_kj_per_mol": 190.6}
{"isomer": "C#Cn1nnc2nc3c(nc21)CCC3", "delta_h_relative_to_the_lowest_isomer_listed_kj_per_mol": 201.4}

## C6H7N3O3 (±2 kJ/mol)

{"isomer": "CC(=O)Nc1cc(=O)[nH]c(=O)[nH]1", "delta_h_relative_to_the_lowest_isomer_listed_kj_per_mol": 0.0}
{"isomer": "N#CN1CC[C@@H]([N+](=O)[O-])CC1=O", "delta_h_relative_to_the_lowest_isomer_listed_kj_per_mol": 453.2}
{"isomer": "N#C[C@@H]1CCN([N+](=O)[O-])C(=O)C1", "delta_h_relative_to_the_lowest_isomer_listed_kj_per_mol": 508.9}
{"isomer": "NCc1cccnc1O[N+](=O)[O-]", "delta_h_relative_to_the_lowest_isomer_listed_kj_per_mol": 567.9}